## Enthalpies of isomers, calculated (gas phase, 298.15 K)

### C9H17BrS (±0.9 kJ/mol)

isomer,relative enthalpy (kJ/mol)
CC(C)[C@H]1CC[C@@H](Br)C[C@H]1S,13
CC(C)[C@H]1CC[C@@H](Br)C[C@@H]1S,0
CC(C)[C@H]1CC[C@H](Br)C[C@@H]1S,1
CC(C)[C@H]1CC[C@H](Br)C[C@H]1S,1

### C12H12N4O3S (±1.3 kJ/mol)

isomer,relative enthalpy (kJ/mol)
CSc1cc(/C=N/O)c2c(C(N)=O)nc(NO)cc2c1,0
CSc1cc(/C=N\O)c2c(C(N)=O)nc(NO)cc2c1,1

### C5H8ClN2P (±1.7 kJ/mol)

isomer,relative enthalpy (kJ/mol)
CP(C)n1nccc1Cl,0
CP(C)c1[nH]ncc1Cl,16

### C12H22F2N4OS (±1.3 kJ/mol)

isomer,relative enthalpy (kJ/mol)
CON[C@H]1CCCCN(C(F)F)[C@H]1/N=C\N1CCCS1,30
CON[C@H]1CCCCN(C(F)F)[C@@H]1/N=C/N1CCCS1,6
CON[C@H]1CCCCN(C(F)F)[C@H]1/N=C/N1CCCS1,0
CON[C@H]1CCCCN(C(F)F)[C@@H]1/N=C\N1CCCS1,29

### C9H14O4 (±2 kJ/mol)

isomer,relative enthalpy (kJ/mol)
COC(=O)[C@H]1CCC[C@H]1OC(C)=O,0
C=C(C)CC(=O)OC(=O)CCOC,128
C=C(CO/C=C\COC)OC(C)=O,257
CC#CCC(OC)(OC)OC(C)=O,248

### C4H5FN2O2 (±1.7 kJ/mol)

isomer,relative enthalpy (kJ/mol)
N#C[C@H](NCF)C(=O)O,47
N#C[C@](N)(CF)C(=O)O,44
N#C[C@H](CF)C[N+](=O)[O-],336
OCCc1onnc1F,256
N#C[C@](N)(F)CC(=O)O,0
N#CCOC(=O)[C@H](N)F,66
N#CCOC(=O)NCF,33
N#CCNC(=O)OCF,27

### C12H24O2S (±1 kJ/mol)

isomer,relative enthalpy (kJ/mol)
CC(C)(C)[C@H]1CCC[C@H](S(C)(=O)=O)CC1,2
CC(C)(C)[C@H]1CCC[C@@H](S(C)(=O)=O)CC1,0

### C8H12O3S (±0.9 kJ/mol)

isomer,relative enthalpy (kJ/mol)
C=C(C)[C@H]1COC(=O)[C@@H]1[S@](C)=O,0
C=C(C)[C@H]1COC(=O)[C@H]1[S@](C)=O,8
C=C(C)[C@H]1COC(=O)[C@@H]1[S@@](C)=O,1
C=C(C)[C@H]1COC(=O)[C@H]1[S@@](C)=O,5